**Conformers (computed, isolated molecules, atoms numbered as in the SMILES, hydrogens last, machine-learned potential, ±0.004 eV)**

CC(=O)[C@H]1C[C@H]2CC[C@H]2[C@@H](OC(=O)[C@@H]2CCC[C@@H]2[Si](C)(C)C)C1

conformer,shape,relative energy (eV)
1,C1-C2-C4-C5 92°; C9-C10-O11-C12 -152°; C10-O11-C12-O13 1°; O11-C12-C14-C15 44°; C17-C18-Si19-C20 -56°,0.000
2,C1-C2-C4-C5 -85°; C9-C10-O11-C12 -153°; C10-O11-C12-O13 0°; O11-C12-C14-C15 44°; C17-C18-Si19-C20 -56°,0.042
3,C1-C2-C4-C5 175°; C9-C10-O11-C12 -155°; C10-O11-C12-O13 1°; O11-C12-C14-C15 -119°; C17-C18-Si19-C20 77°; C2 on C4 equatorial; C7 on C6 axial; C8 on C9 axial; O11 on C10 equatorial,0.044
4,C1-C2-C4-C5 88°; C9-C10-O11-C12 -156°; C10-O11-C12-O13 -5°; O11-C12-C14-C15 -142°; C17-C18-Si19-C20 75°,0.047
5,C1-C2-C4-C5 175°; C9-C10-O11-C12 -81°; C10-O11-C12-O13 0°; O11-C12-C14-C15 -150°; C17-C18-Si19-C20 177°,0.052

CC(=O)[C@H]1C[C@H]2CC[C@@H]2[C@H](OC(=O)[C@H]2CCC[C@@H]2[Si](C)(C)C)C1

conformer,shape,relative energy (eV)
1,C1-C2-C4-C5 57°; C9-C10-O11-C12 86°; C10-O11-C12-O13 2°; O11-C12-C14-C15 91°; C17-C18-Si19-C20 67°; C2 on C4 equatorial; C7 on C6 equatorial; C8 on C9 equatorial; O11 on C10 axial,0.000
2,C1-C2-C4-C5 148°; C9-C10-O11-C12 164°; C10-O11-C12-O13 2°; O11-C12-C14-C15 -66°; C17-C18-Si19-C20 -63°; C2 on C4 equatorial; C7 on C6 equatorial; C8 on C9 equatorial; O11 on C10 axial,0.006
3,C1-C2-C4-C5 146°; C9-C10-O11-C12 85°; C10-O11-C12-O13 1°; O11-C12-C14-C15 85°; C17-C18-Si19-C20 -173°; C2 on C4 equatorial; C7 on C6 equatorial; C8 on C9 equatorial; O11 on C10 axial,0.017
4,C1-C2-C4-C5 56°; C9-C10-O11-C12 87°; C10-O11-C12-O13 0°; O11-C12-C14-C15 -55°; C17-C18-Si19-C20 -55°; C2 on C4 equatorial; C7 on C6 equatorial; C8 on C9 equatorial; O11 on C10 axial,0.023
5,C1-C2-C4-C5 -82°; C9-C10-O11-C12 85°; C10-O11-C12-O13 1°; O11-C12-C14-C15 85°; C17-C18-Si19-C20 -172°; C2 on C4 equatorial; C7 on C6 equatorial; C8 on C9 equatorial; O11 on C10 axial,0.059

CC(=O)[C@H]1C[C@H]2CC[C@@H]2[C@H](OC(=O)[C@@H]2CCC[C@@H]2[Si](C)(C)C)C1

conformer,shape,relative energy (eV)
1,C1-C2-C4-C5 -83°; C9-C10-O11-C12 163°; C10-O11-C12-O13 -1°; O11-C12-C14-C15 -147°; C17-C18-Si19-C20 -57°; C2 on C4 equatorial; C7 on C6 equatorial; C8 on C9 equatorial; O11 on C10 axial,0.000
2,C1-C2-C4-C5 147°; C9-C10-O11-C12 163°; C10-O11-C12-O13 -2°; O11-C12-C14-C15 -97°; C17-C18-Si19-C20 -30°; C2 on C4 equatorial; C7 on C6 equatorial; C8 on C9 equatorial; O11 on C10 axial,0.009
3,C1-C2-C4-C5 -81°; C9-C10-O11-C12 169°; C10-O11-C12-O13 -3°; O11-C12-C14-C15 -64°; C17-C18-Si19-C20 -23°; C2 on C4 equatorial; C7 on C6 equatorial; C8 on C9 equatorial; O11 on C10 axial,0.057

CC(=O)[C@H]1C[C@H]2CC[C@H]2C[C@@H]1/C=N\c1c[nH]nn1

conformer,shape,relative energy (eV)
1,C1-C2-C4-C5 90°; C10-C11-C12-N13 102°; C12-N13-C14-C15 147°,0.000
2,C1-C2-C4-C5 -77°; C10-C11-C12-N13 102°; C12-N13-C14-C15 155°,0.008
3,C1-C2-C4-C5 88°; C10-C11-C12-N13 149°; C12-N13-C14-C15 -150°,0.053
4,C1-C2-C4-C5 75°; C10-C11-C12-N13 105°; C12-N13-C14-C15 143°,0.114

CC(=O)[C@H]1C[C@H]2CCCC[C@@H]2C[C@H](C#N)c2onnc21

conformer,shape,relative energy (eV)
1,C1-C2-C4-C5 155°; C5 on C6 equatorial; C12 on C11 equatorial,0.000
2,C1-C2-C4-C5 177°; C5 on C6 equatorial; C12 on C11 equatorial,0.021
3,C1-C2-C4-C5 172°; C5 on C6 equatorial; C12 on C11 equatorial,0.027
4,C1-C2-C4-C5 -104°; C5 on C6 equatorial; C12 on C11 equatorial,0.057
5,C1-C2-C4-C5 -55°; C5 on C6 equatorial; C12 on C11 equatorial,0.110

CC(=O)[C@H]1C[C@H]2CCCC[C@@H]2C[C@@H](C#N)c2onnc21

conformer,shape,relative energy (eV)
1,C1-C2-C4-C5 -94°,0.000
2,C1-C2-C4-C5 -94°,0.002
3,C1-C2-C4-C5 179°,0.023
4,C1-C2-C4-C5 88°,0.064